# Calculated vibrations (isolated molecules, harmonic)

## c1nnc2cnnnc2n1, C4H2N6

Harmonic vibrations (cm^-1): 137, 176, 364, 407, 415, 488, 541, 563, 632, 703, 784, 844, 860, 897, 957, 986, 1006, 1048, 1133, 1260, 1276, 1308, 1350, 1396, 1456, 1552, 1602, 1620, 3189, 3217
Zero-point energy: 192.4 kJ/mol
Entropy at 298.15 K (vibrations below 60 cm^-1 counted as 60): 339.8 J/(mol K)
Rotational constants (GHz): 3.432, 1.361, 0.975

## CO/C(CO)=N\CC(C)=O, C6H11NO3

Harmonic vibrations (cm^-1): 38, 44, 76, 97, 139, 149, 204, 229, 239, 298, 333, 419, 456, 461, 529, 569, 602, 702, 805, 829, 888, 976, 1036, 1073, 1111, 1130, 1153, 1180, 1197, 1201, 1271, 1279, 1291, 1345, 1366, 1396, 1470, 1478, 1485, 1487, 1500, 1504, 1514, 1519, 1748, 1787, 3011, 3020, 3042, 3045, 3048, 3086, 3116, 3126, 3165, 3168, 3669
Zero-point energy: 455.1 kJ/mol
Entropy at 298.15 K (vibrations below 60 cm^-1 counted as 60): 446.7 J/(mol K)
Rotational constants (GHz): 2.087, 0.859, 0.707

## NN(c1nnno1)[C@@H](O)NC(=O)c1csnn1, C5H6N8O3S

Harmonic vibrations (cm^-1): 22, 39, 67, 80, 102, 125, 149, 180, 197, 229, 279, 305, 313, 357, 414, 458, 496, 503, 516, 560, 583, 615, 625, 638, 650, 664, 708, 767, 775, 781, 841, 865, 899, 935, 1000, 1012, 1023, 1074, 1087, 1112, 1137, 1162, 1240, 1265, 1307, 1326, 1361, 1368, 1397, 1438, 1461, 1474, 1501, 1580, 1630, 1710, 1736, 3109, 3269, 3463, 3571, 3604, 3636
Zero-point energy: 399.5 kJ/mol
Entropy at 298.15 K (vibrations below 60 cm^-1 counted as 60): 514.1 J/(mol K)
Rotational constants (GHz): 0.807, 0.228, 0.215

## C=C(C)C(=O)COC(F)(F)F, C6H7F3O2

Harmonic vibrations (cm^-1): 38, 45, 56, 92, 166, 190, 251, 271, 342, 370, 434, 445, 511, 543, 597, 623, 650, 682, 712, 764, 868, 952, 960, 1004, 1040, 1074, 1103, 1162, 1199, 1239, 1317, 1318, 1375, 1394, 1420, 1456, 1481, 1497, 1501, 1683, 1737, 3050, 3087, 3120, 3143, 3149, 3159, 3254
Zero-point energy: 338.1 kJ/mol
Entropy at 298.15 K (vibrations below 60 cm^-1 counted as 60): 438.2 J/(mol K)
Rotational constants (GHz): 1.934, 0.729, 0.665

## CC(=O)N[C@@H]1CCC[C@@H]1CN, C8H16N2O

Harmonic vibrations (cm^-1): 53, 63, 83, 93, 116, 165, 209, 228, 255, 326, 358, 420, 426, 441, 539, 608, 622, 657, 669, 790, 853, 874, 905, 909, 950, 960, 991, 1004, 1036, 1044, 1060, 1071, 1081, 1116, 1164, 1185, 1216, 1241, 1246, 1274, 1279, 1303, 1323, 1328, 1347, 1353, 1387, 1390, 1410, 1436, 1479, 1495, 1496, 1499, 1508, 1523, 1555, 1676, 1734, 2963, 3036, 3043, 3053, 3056, 3060, 3062, 3093, 3107, 3113, 3119, 3138, 3149, 3484, 3578, 3643
Zero-point energy: 637.1 kJ/mol
Entropy at 298.15 K (vibrations below 60 cm^-1 counted as 60): 452.9 J/(mol K)
Rotational constants (GHz): 1.388, 0.923, 0.671

## CO/C(CC#N)=N/Cc1ccc(Cl)cc1, C11H11ClN2O

Harmonic vibrations (cm^-1): 23, 39, 50, 62, 114, 138, 185, 200, 205, 247, 285, 300, 332, 352, 363, 413, 419, 446, 484, 525, 605, 640, 676, 708, 742, 812, 847, 849, 854, 919, 956, 965, 987, 1008, 1036, 1060, 1098, 1120, 1123, 1186, 1197, 1210, 1226, 1226, 1256, 1293, 1311, 1334, 1372, 1374, 1438, 1459, 1479, 1490, 1508, 1514, 1531, 1620, 1646, 1732, 2301, 3048, 3062, 3070, 3088, 3136, 3142, 3176, 3181, 3186, 3211, 3212
Zero-point energy: 528.8 kJ/mol
Entropy at 298.15 K (vibrations below 60 cm^-1 counted as 60): 506.8 J/(mol K)
Rotational constants (GHz): 0.952, 0.281, 0.249